# Acidities (calculated, gas phase, 298.15 K, ±0.03 eV)

## O=C(Oc1ccc2c(c1)NCCCC2)n1nnc(SC=NO)n1

| ion formed | atom | deprotonation enthalpy (eV) |
| --- | --- | --- |
| O=C(Oc1ccc2c(c1)NCCCC2)n1nnc(SC=N[O-])n1 | O | 14.907 |
| O=C(Oc1ccc2c(c1)[N-]CCCC2)n1nnc(SC=NO)n1 | N | 15.484 |

## CC(C)c1nc(-c2ccccc2)c[nH]1

| ion formed | atom | deprotonation enthalpy (eV) |
| --- | --- | --- |
| CC(C)c1nc(-c2ccccc2)c[n-]1 | N | 14.816 |